Distorted molecules: computed positions (Å), displacements from the relaxed shape (Å), forces (kJ/mol/Å, ±0.9) and work on the way back, half of force times distance (kJ/mol); atoms in the order of the SMILES, hydrogens last

CC[C@H]1CO[C@@H](OP(=O)(OC)OC)C1

C1: at (-3.004, -2.627, -2.080); moved by (-0.051, -0.030, -0.015); force (190.8, 143.7, 114.0); work (7.9)
C2: at (-2.547, -2.016, -0.654); moved by (0.014, 0.023, 0.050); force (44.6, -98.1, -166.0); work (5.0)
C3: at (-2.199, -0.494, -0.755); moved by (-0.014, 0.074, 0.006); force (323.2, -455.4, 132.4); work (18.7)
C4: at (-1.834, -0.007, 0.596); moved by (0.007, -0.039, 0.001); force (-176.3, 303.0, 24.8); work (6.5)
O5: at (-1.023, 1.159, 0.305); moved by (0.013, -0.013, 0.016); force (44.4, -0.6, -47.7); work (0.1)
C6: at (-0.184, 0.801, -0.776); moved by (-0.009, 0.016, -0.037); force (23.7, -297.7, 370.5); work (9.3)
O7: at (1.029, 0.037, -0.088); moved by (0.038, -0.109, 0.101); force (-59.4, 316.7, -156.1); work (26.3)
P8: at (2.157, 1.104, 0.462); moved by (0.034, 0.060, 0.014); force (-187.4, -924.2, 275.6); work (29.0)
O9: at (2.241, 2.365, -0.064); moved by (-0.008, -0.016, 0.060); force (53.1, 644.4, -315.4); work (14.8)
O10: at (3.334, 0.049, 0.348); moved by (0.009, -0.005, 0.067); force (-112.5, 77.4, -138.5); work (5.3)
C11: at (4.592, 0.481, 0.702); moved by (-0.010, 0.011, -0.081); force (151.7, 31.3, 300.5); work (12.8)
O12: at (1.919, 1.043, 2.005); moved by (0.009, 0.005, -0.006); force (-17.0, 31.8, 142.0); work (0.4)
C13: at (1.140, 2.079, 2.690); moved by (-0.051, -0.046, 0.074); force (68.3, 181.8, -591.8); work (27.8)
C14: at (-0.898, -0.241, -1.552); moved by (0.016, 0.020, 0.021); force (-61.0, -99.7, -118.3); work (2.7)
H15: at (-2.168, -2.547, -2.808); moved by (-0.043, -0.018, -0.037); force (-31.9, -20.2, 51.5); work (0.1)
H16: at (-3.782, -2.018, -2.500); moved by (0.010, 0.023, -0.017); force (-68.6, 3.8, -3.6); work (0.3)
H17: at (-3.272, -3.653, -1.967); moved by (-0.026, -0.010, 0.028); force (-36.2, -56.1, -5.9); work (-0.7)
H18: at (-1.649, -2.640, -0.285); moved by (0.070, -0.036, 0.012); force (-123.9, 111.7, -41.4); work (6.6)
H19: at (-3.381, -2.173, 0.037); moved by (0.012, -0.004, 0.043); force (13.9, 7.5, 6.4); work (-0.2)
H20: at (-2.945, -0.017, -1.216); moved by (0.074, -0.016, -0.035); force (-291.0, 200.9, -122.5); work (10.2)
H21: at (-2.703, 0.394, 1.175); moved by (-0.001, 0.014, 0.015); force (55.3, -29.6, -48.7); work (0.6)
H22: at (-1.350, -0.680, 1.239); moved by (-0.082, -0.003, 0.036); force (102.9, -108.7, 43.0); work (3.3)
H23: at (0.092, 1.642, -1.289); moved by (-0.052, -0.038, -0.027); force (120.7, 192.1, -85.1); work (5.6)
H24: at (4.890, 1.518, 0.453); moved by (0.063, 0.037, 0.004); force (-49.5, -53.7, -36.9); work (2.6)
H25: at (4.603, 0.421, 1.841); moved by (-0.002, -0.003, -0.028); force (45.2, 19.7, -115.6); work (-1.5)
H26: at (5.313, -0.237, 0.345); moved by (-0.017, -0.014, -0.033); force (20.3, -0.6, -28.5); work (-0.3)
H27: at (1.343, 2.008, 3.677); moved by (0.055, 0.015, -0.010); force (-12.8, -46.4, 289.5); work (2.1)
H28: at (0.133, 2.078, 2.212); moved by (-0.012, -0.009, -0.111); force (32.2, -31.9, 135.2); work (7.6)
H29: at (1.585, 3.053, 2.271); moved by (-0.039, -0.020, -0.036); force (-58.4, -99.0, 99.0); work (-0.3)
H30: at (-1.182, 0.109, -2.548); moved by (-0.044, -0.017, 0.017); force (27.3, 10.0, 7.5); work (0.6)
H31: at (-0.279, -1.146, -1.703); moved by (0.005, -0.004, -0.019); force (-31.8, 46.2, 30.0); work (0.5)

Sum of the work: 203.7 kJ/mol. Energy above the relaxed shape: 203.2 kJ/mol

CC#C/C=C\[C@H](C=O)COC

C1: at (3.199, 1.369, -2.917); moved by (0.000, 0.000, 0.000); force (1.4, -2.0, 2.0); work (0.0)
C2: at (1.805, 1.191, -2.524); moved by (0.000, 0.000, 0.000); force (-3.2, -0.9, 1.7); work (0.0)
C3: at (0.649, 1.044, -2.200); moved by (0.000, 0.000, 0.000); force (31.4, 19.0, -41.2); work (0.0)
C4: at (-0.714, 0.865, -1.816); moved by (0.000, 0.000, 0.000); force (144.8, 102.4, -213.9); work (0.0)
C5: at (-0.980, 0.321, -0.674); moved by (0.105, 0.011, -0.021); force (-556.0, -109.9, 239.3); work (32.3)
C6: at (-0.114, -0.221, 0.357); moved by (0.000, 0.000, 0.000); force (135.8, -16.1, 30.7); work (0.0)
C7: at (0.310, -1.640, -0.007); moved by (0.000, 0.000, 0.000); force (7.5, -9.4, 4.1); work (0.0)
O8: at (0.577, -2.491, 0.802); moved by (0.000, 0.000, 0.000); force (-2.0, 3.1, -0.7); work (0.0)
C9: at (-0.627, -0.154, 1.780); moved by (0.000, 0.000, 0.000); force (-20.6, 4.8, -9.1); work (0.0)
O10: at (-1.886, -0.788, 1.824); moved by (0.000, 0.000, 0.000); force (3.5, 1.2, -0.7); work (0.0)
C11: at (-2.343, -0.936, 3.148); moved by (0.000, 0.000, 0.000); force (0.6, -0.3, 1.5); work (0.0)
H12: at (3.526, 2.389, -2.723); moved by (0.000, 0.000, 0.000); force (0.6, 0.0, -0.1); work (0.0)
H13: at (3.845, 0.692, -2.361); moved by (0.000, 0.000, 0.000); force (-0.4, 1.6, -0.9); work (0.0)
H14: at (3.326, 1.167, -3.979); moved by (0.000, 0.000, 0.000); force (-0.1, 0.1, -0.6); work (0.0)
H15: at (-1.469, 1.201, -2.514); moved by (0.000, 0.000, 0.000); force (-7.2, -8.0, 17.5); work (0.0)
H16: at (-2.137, 0.190, -0.432); moved by (0.000, 0.000, 0.000); force (238.4, 25.2, -46.2); work (0.0)
H17: at (0.810, 0.366, 0.285); moved by (0.000, 0.000, 0.000); force (24.2, -14.1, 22.2); work (0.0)
H18: at (0.388, -1.835, -1.090); moved by (0.000, 0.000, 0.000); force (0.2, 0.8, -0.5); work (0.0)
H19: at (-0.719, 0.889, 2.103); moved by (0.000, 0.000, 0.000); force (0.0, 2.1, 0.5); work (0.0)
H20: at (0.076, -0.667, 2.442); moved by (0.000, 0.000, 0.000); force (1.4, 0.1, -5.4); work (0.0)
H21: at (-2.445, 0.036, 3.641); moved by (0.000, 0.000, 0.000); force (0.1, -0.4, -0.2); work (0.0)
H22: at (-3.316, -1.417, 3.103); moved by (0.000, 0.000, 0.000); force (0.4, -0.1, 0.3); work (0.0)
H23: at (-1.657, -1.558, 3.730); moved by (0.000, 0.000, 0.000); force (-1.3, 0.7, -0.3); work (0.0)

Sum of the work: 32.3 kJ/mol. Energy above the relaxed shape: 34.3 kJ/mol

COC(=O)CC#CCC(C)=O

C1: at (-1.548, 3.240, -1.461); moved by (0.088, -0.053, 0.246); force (-796.1, -1231.9, -2596.4); work (321.7)
O2: at (-2.229, 1.940, -1.451); moved by (-0.085, -0.055, -0.072); force (378.8, 245.9, 231.5); work (31.2)
C3: at (-1.115, 1.274, -0.850); moved by (0.137, 0.094, -0.051); force (-2571.1, -799.0, -67.6); work (211.9)
O4: at (-0.100, 1.434, -0.813); moved by (0.016, -0.053, -0.254); force (2224.3, 446.2, 93.9); work (6.0)
C5: at (-1.935, -0.017, -0.453); moved by (-0.039, 0.143, 0.053); force (-86.2, -352.1, -218.9); work (29.3)
C6: at (-1.129, -1.055, 0.131); moved by (-0.152, 0.029, -0.011); force (743.5, -587.9, 311.8); work (66.7)
C7: at (-0.175, -1.914, 0.571); moved by (0.006, -0.102, -0.106); force (-926.9, 879.7, -448.1); work (23.9)
C8: at (0.835, -2.456, 1.299); moved by (-0.013, 0.147, -0.042); force (-89.5, -465.5, 372.9); work (41.5)
C9: at (2.069, -1.816, 1.609); moved by (-0.013, -0.038, -0.108); force (459.4, -286.8, 822.6); work (42.0)
C10: at (2.618, -0.818, 0.827); moved by (0.051, -0.045, 0.115); force (124.2, 513.2, -314.3); work (26.5)
O11: at (2.758, -2.249, 2.724); moved by (0.124, -0.274, -0.050); force (-347.6, 190.9, -532.8); work (34.4)
H12: at (-0.831, 3.139, -2.385); moved by (-0.019, -0.068, 0.026); force (-17.1, 36.0, 250.8); work (-2.2)
H13: at (-2.292, 3.783, -2.168); moved by (0.176, -0.044, -0.016); force (64.8, -4.2, 161.2); work (-4.5)
H14: at (-1.370, 3.736, -0.867); moved by (-0.082, -0.063, -0.056); force (559.1, 1357.4, 1898.1); work (118.8)
H15: at (-2.326, -0.542, -1.599); moved by (-0.060, 0.022, -0.150); force (86.2, 181.4, 308.9); work (23.8)
H16: at (-2.823, -0.090, 0.227); moved by (-0.048, -0.111, 0.113); force (32.6, 147.4, -96.1); work (14.4)
H17: at (1.077, -3.251, 0.643); moved by (-0.110, 0.151, -0.033); force (109.4, -158.3, -38.5); work (17.3)
H18: at (0.408, -3.062, 2.288); moved by (-0.064, 0.005, 0.037); force (116.8, 158.8, -219.3); work (7.4)
H19: at (2.823, -1.136, -0.192); moved by (0.136, 0.114, 0.069); force (-19.1, -58.5, -31.1); work (5.7)
H20: at (3.644, -0.303, 1.082); moved by (0.133, 0.052, 0.036); force (-231.8, -103.7, 34.4); work (17.5)
H21: at (1.742, -0.045, 0.570); moved by (-0.081, -0.059, -0.013); force (186.3, -109.2, 77.0); work (4.8)

Sum of the work: 1038.1 kJ/mol. Energy above the relaxed shape: 995.3 kJ/mol